# Electron affinities of radicals (computed, gas phase, 298.15 K, ±0.5 kcal/mol)

| radical | anion | electron affinity (kcal/mol) |
| --- | --- | --- |
| CSC1CCCC(C(=O)O)[N]1 | CSC1CCCC(C(=O)O)[N-]1 | 52.5 |